## Bond dissociation enthalpies (computed, gas phase, 298.15 K, some bonds left out, ±0.02 eV)

### O=NC(CS)c1ccco1

| bond | radicals formed | bond dissociation enthalpy (eV) |
| --- | --- | --- |
| C-N | [N]=O + SC[CH]c1ccco1 | 0.985 |
| C-C | O=N[CH]c1ccco1 + [CH2]S | 2.235 |
| C-H | O=N[C](CS)c1ccco1 + hydrogen atom ([H]) | 2.807 |
| C-C | O=N[CH]CS + [c]1ccco1 | 3.483 |
| S-H | O=NC(C[S])c1ccco1 + hydrogen atom ([H]) | 3.771 |
| C-H | O=NC([CH]S)c1ccco1 + hydrogen atom ([H]) | 3.983 |
| C-H | O=NC(CS)c1cc[c]o1 + hydrogen atom ([H]) | 5.211 |
| C-H | O=NC(CS)c1c[c]co1 + hydrogen atom ([H]) | 5.215 |
| C-H | O=NC(CS)c1[c]cco1 + hydrogen atom ([H]) | 5.223 |

### CCNC(=O)c1cccc(C#N)c1

| bond | radicals formed | bond dissociation enthalpy (eV) |
| --- | --- | --- |
| C-C | methyl radical ([CH3]) + [CH2]NC(=O)c1cccc(C#N)c1 | 3.626 |
| C-H | C[CH]NC(=O)c1cccc(C#N)c1 + hydrogen atom ([H]) | 4.013 |
| C-N | ethyl radical ([CH2]C) + N#Cc1cccc(C([NH])=O)c1 | 4.120 |
| C-N | CC[NH] + N#Cc1cccc([C]=O)c1 | 4.227 |
| C-C | CCN[C]=O + N#Cc1c[c]ccc1 | 4.387 |
| C-H | [CH2]CNC(=O)c1cccc(C#N)c1 + hydrogen atom ([H]) | 4.437 |
| N-H | CC[N]C(=O)c1cccc(C#N)c1 + hydrogen atom ([H]) | 4.623 |
| C-H | CCNC(=O)c1[c]ccc(C#N)c1 + hydrogen atom ([H]) | 4.836 |
| C-H | CCNC(=O)c1[c]c(C#N)ccc1 + hydrogen atom ([H]) | 4.876 |
| C-H | CCNC(=O)c1c[c]cc(C#N)c1 + hydrogen atom ([H]) | 4.921 |
| C-H | CCNC(=O)c1cc[c]c(C#N)c1 + hydrogen atom ([H]) | 4.975 |
| C-C | CCNC(=O)c1c[c]ccc1 + [C]#N | 5.779 |

### C=CCC(O)Cl

| bond | radicals formed | bond dissociation enthalpy (eV) |
| --- | --- | --- |
| C-C | allyl radical ([CH2]C=C) + O[CH]Cl | 3.232 |
| C-Cl | C=CC[CH]O + chlorine atom ([Cl]) | 3.645 |
| C-H | C=C[CH]C(O)Cl + hydrogen atom ([H]) | 3.790 |
| C-H | C=CC[C](O)Cl + hydrogen atom ([H]) | 4.183 |
| C-O | C=CC[CH]Cl + hydroxyl radical ([OH]) | 4.234 |
| C-C | vinyl radical ([CH]=C) + [CH2]C(O)Cl | 4.411 |
| O-H | C=CCC([O])Cl + hydrogen atom ([H]) | 4.635 |
| C-H | C=[C]CC(O)Cl + hydrogen atom ([H]) | 4.727 |
| C-H | [CH]=CCC(O)Cl + hydrogen atom ([H]) | 4.847 |

### CCC1CCN(C2CC2)C1

| bond | radicals formed | bond dissociation enthalpy (eV) |
| --- | --- | --- |
| C-C | ethyl radical ([CH2]C) + [CH]1CCN(C2CC2)C1 | 3.748 |
| C-N | CCC1CC[N]C1 + [CH]1CC1 | 3.835 |
| C-C | methyl radical ([CH3]) + [CH2]C1CCN(C2CC2)C1 | 3.888 |
| C-H | CCC1C[CH]N(C2CC2)C1 + hydrogen atom ([H]) | 3.948 |
| C-H | CC[C]1CCN(C2CC2)C1 + hydrogen atom ([H]) | 4.169 |
| C-H | CCC1[CH]CN(C2CC2)C1 + hydrogen atom ([H]) | 4.236 |
| C-H | C[CH]C1CCN(C2CC2)C1 + hydrogen atom ([H]) | 4.286 |
| C-H | CCC1CCN([C]2CC2)C1 + hydrogen atom ([H]) | 4.298 |
| C-H | [CH2]CC1CCN(C2CC2)C1 + hydrogen atom ([H]) | 4.399 |
| C-H | CCC1CCN(C2[CH]C2)C1 + hydrogen atom ([H]) | 4.743 |